Computed heats of reaction (gas phase, 298.15 K, machine-learned potential, ±0.03 eV)

reaction: type, ΔH (eV)
CSCOC(=O)C(N)[N+](=O)[O-] + ClCl ⇌ CSC(Cl)OC(=O)C(N)[N+](=O)[O-] + Cl: chlorination of a saturated carbon, -1.136